Computed enthalpies of isomers (isolated molecules, 298.15 K)

C12H19F2NO4 (±1.2 kJ/mol):

isomer: enthalpy above the lowest of these (kJ/mol)
- CC(C)(C)[C@]1(NO)C[C@]2(F)O[C@H](F)C[C@@H](C=O)[C@H]2O1: 24
- CC(C)(C)[C@]1(NO)C[C@]2(F)O[C@H](F)C[C@H](C=O)[C@H]2O1: 20
- CC(C)(C)[C@]1(NO)C[C@]2(F)O[C@@H](F)C[C@H](C=O)[C@H]2O1: 19
- CC(C)(C)[C@]1(NO)C[C@]2(F)O[C@H](F)C[C@H](C=O)[C@@H]2O1: 0

C7H13NO (±0.8 kJ/mol):

- C=C(C)[C@H](O)/C=C/CN: 1
- C=C(C)[C@H](O)/C=C\CN: 0

C12H21N3O4S (±1.3 kJ/mol):

- CC[C@](CC[C@H]1CCCOC1)(c1nnco1)S(N)(=O)=O: 2
- CC[C@](CC[C@@H]1CCCOC1)(c1nnco1)S(N)(=O)=O: 0

C4H5F3O3 (±1.9 kJ/mol):

- OOC/C=C/OC(F)(F)F: 367
- O=C(COO)CC(F)(F)F: 306
- O/C=C(\O)COC(F)(F)F: 99
- OC(O)/C=C/OC(F)(F)F: 95
- O=C(CO)COC(F)(F)F: 71
- O=CC[C@H](O)OC(F)(F)F: 50
- O=C(CO)OCC(F)(F)F: 30
- O=C(CC(F)(F)F)OCO: 0

C8H5F3N2O2 (±3 kJ/mol):

- ONc1nc2c(C(F)(F)F)cccc2o1: 167
- NC(=O)c1cc(C=O)nc(C(F)(F)F)c1: 0

C10H11FO2 (±1 kJ/mol):

- O[C@H](C[C@@H]1CO1)c1ccc(F)cc1: 0
- O[C@H](C[C@H]1CO1)c1ccc(F)cc1: 0